Bond lengths and angles (calculated, isolated molecules, atoms numbered as in the SMILES, hydrogens last):

**CC(C)(C/C(C#N)=C\c1cccc(OC(F)(F)F)c1)c1nnns1**

bond: length (Å)
- C1-C2: 1.527
- C2-C3: 1.530
- C2-C4: 1.552
- C4-C5: 1.507
- C5-C6: 1.437
- C6#N7: 1.159
- C5=C8: 1.346
- C8-C9: 1.473
- C9:C10: 1.395
- C10:C11: 1.390
- C11:C12: 1.388
- C12:C13: 1.387
- C13-O14: 1.394
- O14-C15: 1.345
- C15-F16: 1.317
- C15-F17: 1.336
- C15-F18: 1.336
- C13:C19: 1.385
- C2-C20: 1.508
- C20:N21: 1.311
- N21:N22: 1.356
- N22:N23: 1.278
- N23:S24: 1.676
- C19:C9: 1.398
- S24:C20: 1.704

angle: value (degrees)
- C1-C2-C3: 109.8
- C1-C2-C4: 111.7
- C1-C2-C20: 109.6
- C3-C2-C4: 107.2
- C3-C2-C20: 109.7
- C4-C2-C20: 108.8
- C2-C4-C5: 114.7
- C4-C5-C6: 116.0
- C4-C5-C8: 126.6
- C6-C5-C8: 117.4
- C5-C6-N7: 177.9
- C5-C8-C9: 126.1
- C8-C9-C10: 119.2
- C8-C9-C19: 121.1

**Cn1cc(/C(=C/C(C)(C)C(=O)n2nc(F)c(CO)n2)CO)cc1Cl**

bond: length (Å)
- C1-N2: 1.447
- N2:C3: 1.369
- C3:C4: 1.380
- C4-C5: 1.469
- C5=C6: 1.340
- C6-C7: 1.513
- C7-C8: 1.539
- C7-C9: 1.532
- C7-C10: 1.525
- C10=O11: 1.198
- C10-N12: 1.431
- N12:N13: 1.345
- N13:C14: 1.305
- C14-F15: 1.316
- C14:C16: 1.411
- C16-C17: 1.490
- C17-O18: 1.419
- C16:N19: 1.321
- C5-C20: 1.504
- C20-O21: 1.424
- C4:C22: 1.427
- C22:C23: 1.372
- C23-Cl24: 1.707
- C23:N2: 1.365
- N19:N12: 1.336

angle: value (degrees)
- C1-N2-C3: 126.0
- C1-N2-C23: 126.0
- C3-N2-C23: 108.1
- N2-C3-C4: 108.9
- C3-C4-C5: 125.6
- C3-C4-C22: 106.9
- C5-C4-C22: 127.4
- C4-C5-C6: 120.3
- C4-C5-C20: 114.4
- C6-C5-C20: 125.0
- C5-C6-C7: 128.1
- C6-C7-C8: 109.3
- C6-C7-C9: 110.2
- C6-C7-C10: 113.6

**Cn1cc(/C(=C\C(C)(C)C(=O)n2nc(F)c(CO)n2)CO)cc1Cl**

bond: length (Å)
- C1-N2: 1.447
- N2:C3: 1.366
- C3:C4: 1.378
- C4-C5: 1.469
- C5=C6: 1.338
- C6-C7: 1.512
- C7-C8: 1.542
- C7-C9: 1.533
- C7-C10: 1.525
- C10=O11: 1.199
- C10-N12: 1.431
- N12:N13: 1.344
- N13:C14: 1.306
- C14-F15: 1.314
- C14:C16: 1.411
- C16-C17: 1.491
- C17-O18: 1.415
- C16:N19: 1.322
- C5-C20: 1.512
- C20-O21: 1.411
- C4:C22: 1.428
- C22:C23: 1.370
- C23-Cl24: 1.711
- C23:N2: 1.364
- N19:N12: 1.339

angle: value (degrees)
- C1-N2-C3: 125.7
- C1-N2-C23: 126.2
- C3-N2-C23: 107.9
- N2-C3-C4: 109.2
- C3-C4-C5: 127.1
- C3-C4-C22: 106.7
- C5-C4-C22: 126.1
- C4-C5-C6: 125.0
- C4-C5-C20: 114.4
- C6-C5-C20: 120.6
- C5-C6-C7: 130.5
- C6-C7-C8: 109.1
- C6-C7-C9: 108.8
- C6-C7-C10: 115.9

**C[C@H](CF)C(=O)O**

bond: length (Å)
- C1-C2: 1.529
- C2-C3: 1.515
- C3-F4: 1.388
- C2-C5: 1.505
- C5=O6: 1.204
- C5-O7: 1.347

angle: value (degrees)
- C1-C2-C3: 111.8
- C1-C2-C5: 110.3
- C3-C2-C5: 109.1
- C2-C3-F4: 108.6
- C2-C5-O6: 125.4
- C2-C5-O7: 112.0
- O6-C5-O7: 122.6